**Reaction thermochemistry (calculated, isolated molecules, 298.15 K, from a machine-learned potential, ±0.6 kcal/mol)**

{"reaction": "CC(C)C=CCOO + hydrogen chloride, Cl = CC(C)C(Cl)CCOO", "type": "addition of hydrogen chloride to the C=C bond", "delta_h_kcal_per_mol": -16.1, "delta_g_kcal_per_mol": -4.9}
{"reaction": "CCC=CCOO + chlorine, ClCl = CC(Cl)C=CCOO + hydrogen chloride, Cl", "type": "chlorination of a saturated carbon", "delta_h_kcal_per_mol": -30.3, "delta_g_kcal_per_mol": -28.5}
{"reaction": "COCC=CCOO + hydrogen, [H][H] = COCC=CCO + water, O", "type": "reduction of the hydroperoxide with hydrogen", "delta_h_kcal_per_mol": -74.2, "delta_g_kcal_per_mol": -78.1}
{"reaction": "COc1ccc(C=CCOO)cc1 + chlorine, ClCl = COc1ccc(C=CCOO)c(Cl)c1 + hydrogen chloride, Cl", "type": "chlorination of the aromatic ring", "delta_h_kcal_per_mol": -28.7, "delta_g_kcal_per_mol": -27.9}
{"reaction": "CP(C)C=CCOO + 1,3-butadiene, C=CC=C = CP(C)C1CC=CCC1COO", "type": "Diels-Alder reaction with 1,3-butadiene", "delta_h_kcal_per_mol": -37.4, "delta_g_kcal_per_mol": -22.6}
{"reaction": "CS(=O)C=CCOO + hydrogen bromide, Br = CS(=O)CC(Br)COO", "type": "addition of hydrogen bromide to the C=C bond", "delta_h_kcal_per_mol": -20.6, "delta_g_kcal_per_mol": -9.9}
{"reaction": "C[Si](C)(C)C=CCOO + hydrogen bromide, Br = C[Si](C)(C)CC(Br)COO", "type": "addition of hydrogen bromide to the C=C bond", "delta_h_kcal_per_mol": -18.7, "delta_g_kcal_per_mol": -6.8}
{"reaction": "N#CCC=CCOO + hydrogen bromide, Br = N#CCC(Br)CCOO", "type": "addition of hydrogen bromide to the C=C bond", "delta_h_kcal_per_mol": -18.5, "delta_g_kcal_per_mol": -6.0}
{"reaction": "NC(=O)C=CCOO + methane, C = CC=CC(N)=O + methyl hydroperoxide, COO", "type": "exchange of groups with methane", "delta_h_kcal_per_mol": 3.8, "delta_g_kcal_per_mol": 0.9}
{"reaction": "NCC=CCOO + hydrogen bromide, Br = NCC(Br)CCOO", "type": "addition of hydrogen bromide to the C=C bond", "delta_h_kcal_per_mol": -16.9, "delta_g_kcal_per_mol": -7.6}
{"reaction": "Nc1ccc(C=CCOO)cc1 + 1,3-butadiene, C=CC=C = Nc1ccc(C2CC=CCC2COO)cc1", "type": "Diels-Alder reaction with 1,3-butadiene", "delta_h_kcal_per_mol": -36.5, "delta_g_kcal_per_mol": -21.5}
{"reaction": "O=CC=CCOO + water, O = O=CC(O)CCOO", "type": "addition of water to the C=C bond", "delta_h_kcal_per_mol": -10.9, "delta_g_kcal_per_mol": 1.5}